## Calculated conformers (isolated molecules, atoms numbered as in the SMILES, hydrogens last, from a machine-learned potential, ±0.004 eV)

### CC(=O)c1ccc(CO)nc1

{"conformer": "1", "shape": "C1-C2-C4-C5 -180°; C6-C7-C8-O9 179°; C7-C8-O9-H19 0°; hydrogen bond O9-H···N10 1.98 Å", "energy_above_the_lowest_ev": 0.000}
{"conformer": "2", "shape": "C1-C2-C4-C5 0°; C6-C7-C8-O9 -180°; C7-C8-O9-H19 -1°; hydrogen bond O9-H···N10 1.98 Å", "energy_above_the_lowest_ev": 0.037}
{"conformer": "3", "shape": "C1-C2-C4-C5 180°; C6-C7-C8-O9 0°; C7-C8-O9-H19 -180°", "energy_above_the_lowest_ev": 0.080}

### CC(=O)c1ccc(Cc2ccccc2)nc1

{"conformer": "1", "shape": "C1-C2-C4-C5 -180°; C6-C7-C8-C9 84°; C7-C8-C9-C10 68°", "energy_above_the_lowest_ev": 0.000}
{"conformer": "2", "shape": "C1-C2-C4-C5 -180°; C6-C7-C8-C9 -68°; C7-C8-C9-C10 112°", "energy_above_the_lowest_ev": 0.004}
{"conformer": "3", "shape": "C1-C2-C4-C5 -179°; C6-C7-C8-C9 33°; C7-C8-C9-C10 62°", "energy_above_the_lowest_ev": 0.007}
{"conformer": "4", "shape": "C1-C2-C4-C5 178°; C6-C7-C8-C9 57°; C7-C8-C9-C10 -128°", "energy_above_the_lowest_ev": 0.011}

### CC(=O)c1ccc(Cl)cn1

{"conformer": "1", "shape": "C1-C2-C4-C5 -180°", "energy_above_the_lowest_ev": 0.000}
{"conformer": "2", "shape": "C1-C2-C4-C5 0°", "energy_above_the_lowest_ev": 0.251}

### CC(=O)c1ccc(N(C)C)cn1

{"conformer": "1", "shape": "C1-C2-C4-C5 180°; C6-C7-N8-C9 -165°", "energy_above_the_lowest_ev": 0.000}
{"conformer": "2", "shape": "C1-C2-C4-C5 -4°; C6-C7-N8-C9 -164°", "energy_above_the_lowest_ev": 0.245}